# Proton affinities (calculated, isolated molecules, 298.15 K, ±2 kJ/mol)

## Cc1ccc(N(C)CCCC2CCCC3CCC3O2)[nH]1

ion formed: atom | proton affinity (kJ/mol)
Cc1ccc([NH+](C)CCCC2CCCC3CCC3O2)[nH]1: N | 977

## OCc1cnno1

OCc1c[nH+]no1: N | 822
OCc1cn[nH+]o1: N | 794

## ON1CCC(F)C1

O[NH+]1CCC(F)C1: N | 898
[OH2+]N1CCC(F)C1: O | 796

## COCNc1cccc(Cl)c1

COC[NH2+]c1cccc(Cl)c1: N | 891

## C[Si](C)(C)C(C=O)C=Cc1ccc([N+](=O)[O-])cc1

C[Si](C)(C)C(C=[OH+])C=Cc1ccc([N+](=O)[O-])cc1: O | 853

## CS(=O)C(CC=O)CC1CO1

CS(=[OH+])C(CC=O)CC1CO1: O | 935